**Reaction enthalpies from bond strengths (computed, isolated molecules, 298.15 K, bond dissociation enthalpies in kJ/mol, ±3 kJ/mol)**

NCc1cc(C(=O)O)cc(C(F)(F)F)c1 + N (ammonia) → NCc1cc(N)cc(C(=O)O)c1 + FC(F)F (fluoroform); broken C-C in NCc1cc(C(=O)O)cc(C(F)(F)F)c1 461, N-H in N (ammonia) 449; formed C-N in NCc1cc(N)cc(C(=O)O)c1 438, C-H in FC(F)F (fluoroform) 446; ΔH 910 - 884 = 26 kJ/mol